Calculated vibrations of CN(CC(=O)O)C(=O)CCCO, C7H13NO4 (isolated molecules, harmonic):

Harmonic vibrations (cm^-1): 32, 38, 62, 70, 108, 119, 150, 187, 230, 305, 315, 334, 364, 410, 491, 497, 520, 558, 587, 606, 652, 675, 773, 856, 877, 918, 952, 964, 1036, 1056, 1108, 1130, 1147, 1156, 1173, 1203, 1234, 1255, 1302, 1322, 1338, 1368, 1385, 1401, 1428, 1445, 1454, 1459, 1465, 1482, 1489, 1505, 1530, 1540, 1705, 1828, 3009, 3037, 3038, 3050, 3058, 3078, 3083, 3102, 3108, 3145, 3173, 3742, 3773
Zero-point energy: 131.5 kcal/mol
Entropy at 298.15 K (vibrations below 60 cm^-1 counted as 60): 481.1 J/(mol K)
Rotational constants (GHz): 1.873, 0.473, 0.443